Calculated geometry and vibrations (gas phase, Å, at the energy minimum)

O=C/C=C/C=C/C=C\c1ccco1, C11H10O2

Harmonic vibrations (cm^-1): 38, 47, 64, 93, 129, 152, 220, 228, 244, 267, 356, 396, 469, 492, 596, 603, 626, 676, 749, 766, 780, 824, 839, 883, 900, 902, 942, 960, 988, 1012, 1034, 1036, 1090, 1106, 1139, 1182, 1186, 1207, 1243, 1253, 1307, 1314, 1324, 1334, 1413, 1429, 1436, 1523, 1584, 1637, 1651, 1675, 1737, 2918, 3136, 3154, 3157, 3183, 3184, 3204, 3259, 3271, 3293
Zero-point energy: 112.7 kcal/mol
Entropy at 298.15 K (vibrations below 60 cm^-1 counted as 60): 465.0 J/(mol K)
Rotational constants (GHz): 2.414, 0.239, 0.218

23
C11H10O2
H -2.677 -2.108 -0.672
H -0.704 1.853 -2.053
H 3.115 3.911 -0.342
C -0.311 0.395 -0.577
C 2.524 4.330 -1.177
C -0.565 -3.731 2.412
H 1.193 -2.448 2.915
H -2.380 -4.086 1.128
H 0.348 0.094 0.226
C 1.070 2.388 -0.931
C -0.051 1.542 -1.244
H -2.070 -0.099 -1.705
C 1.362 3.538 -1.570
H 0.755 3.912 -2.385
C -1.792 -1.608 -0.302
H 1.717 2.067 -0.119
C -1.528 -3.483 1.389
O 2.850 5.374 -1.704
H -0.529 -4.560 3.095
C -1.437 -0.445 -0.896
C -1.166 -2.313 0.783
O -0.035 -1.825 1.373
C 0.311 -2.698 2.356

O=C/C=C/C=C\C=C/c1ccco1, C11H10O2

Harmonic vibrations (cm^-1): 24, 56, 63, 85, 122, 151, 200, 218, 255, 260, 395, 424, 476, 504, 589, 603, 675, 687, 751, 769, 775, 812, 832, 872, 884, 900, 942, 970, 993, 1013, 1014, 1027, 1038, 1106, 1129, 1167, 1186, 1219, 1243, 1256, 1288, 1318, 1330, 1400, 1416, 1432, 1460, 1525, 1578, 1626, 1656, 1669, 1739, 2916, 3154, 3168, 3173, 3183, 3191, 3223, 3259, 3270, 3293
Zero-point energy: 112.9 kcal/mol
Entropy at 298.15 K (vibrations below 60 cm^-1 counted as 60): 464.0 J/(mol K)
Rotational constants (GHz): 4.171, 0.223, 0.212

23
C11H10O2
H 1.871 -1.557 -1.313
C 0.304 2.728 0.670
C -0.635 1.640 0.787
O 0.938 6.159 1.379
C 0.069 3.970 1.136
H 1.530 0.595 -0.511
C -0.867 -4.543 -0.957
C 0.076 -2.517 -0.778
H -0.855 4.231 1.637
H -2.695 -3.812 0.100
C 0.928 -1.359 -0.821
H 1.188 -4.106 -1.764
H -1.568 1.871 1.285
C 0.722 -0.106 -0.351
C 0.297 -3.777 -1.258
O -1.159 -2.462 -0.197
H -1.254 -0.332 0.494
C -0.454 0.375 0.334
H 1.999 4.709 0.465
C -1.711 -3.697 -0.316
H 1.255 2.546 0.181
H -1.052 -5.577 -1.183
C 1.073 5.021 0.982

O=C/C=C/C=C\C=C\c1ccco1, C11H10O2

Harmonic vibrations (cm^-1): 39, 42, 84, 90, 120, 151, 194, 224, 254, 290, 340, 408, 455, 482, 545, 603, 678, 682, 752, 779, 780, 817, 865, 877, 884, 899, 949, 958, 994, 1012, 1025, 1033, 1045, 1104, 1140, 1179, 1188, 1216, 1244, 1276, 1294, 1302, 1314, 1348, 1408, 1428, 1449, 1522, 1586, 1632, 1659, 1677, 1739, 2918, 3152, 3158, 3172, 3176, 3182, 3194, 3259, 3270, 3293
Zero-point energy: 112.7 kcal/mol
Entropy at 298.15 K (vibrations below 60 cm^-1 counted as 60): 465.0 J/(mol K)
Rotational constants (GHz): 1.972, 0.245, 0.218

23
C11H10O2
C -1.512 -4.435 0.059
C 0.597 2.669 -0.354
C 1.404 2.067 0.679
C 0.464 -1.505 1.009
H -0.232 0.017 -0.249
H 1.146 -1.785 1.802
H -0.863 3.772 -2.228
H -2.685 -3.366 -1.513
C -1.942 -3.427 -0.739
H 1.391 4.643 -0.252
O -1.270 -2.277 -0.471
H -0.129 2.050 -0.869
C -0.495 -3.872 0.887
H -1.874 -5.447 0.057
C 1.336 0.774 1.074
H 2.003 0.454 1.867
C 0.690 3.963 -0.719
H 0.082 -4.365 1.649
C 0.457 -0.238 0.545
C -0.384 -2.559 0.528
H 2.118 2.717 1.170
O -0.136 5.651 -2.156
C -0.164 4.499 -1.776

O=C(NB(O)O)Nc1ccncc1, C6H8BN3O3

Harmonic vibrations (cm^-1): 36, 53, 77, 121, 148, 196, 249, 322, 379, 390, 408, 458, 506, 511, 529, 630, 654, 658, 672, 687, 750, 768, 806, 836, 875, 878, 918, 980, 1005, 1010, 1019, 1060, 1088, 1114, 1134, 1236, 1245, 1263, 1306, 1364, 1426, 1436, 1471, 1486, 1541, 1556, 1623, 1648, 1746, 3178, 3180, 3200, 3212, 3626, 3627, 3635, 3885
Zero-point energy: 99.8 kcal/mol
Entropy at 298.15 K (vibrations below 60 cm^-1 counted as 60): 445.5 J/(mol K)
Rotational constants (GHz): 1.750, 0.416, 0.350

21
C6H8BN3O3
N 0.483 0.384 1.279
C -0.869 0.222 0.962
C 1.604 0.255 0.487
H -0.837 1.156 -0.989
N -3.617 -0.084 0.449
C -1.428 0.650 -0.240
O 3.794 -0.037 -1.425
H -3.747 -0.896 2.334
O 2.157 -0.793 -2.974
H 0.505 -0.477 -1.064
C -2.790 0.460 -0.444
C -3.071 -0.462 1.608
N 1.429 -0.186 -0.793
H -1.340 -0.686 2.859
H -3.238 0.782 -1.374
H 3.830 0.244 -0.496
O 2.702 0.517 0.960
B 2.519 -0.337 -1.743
H 2.914 -0.878 -3.555
H 0.721 0.507 2.249
C -1.723 -0.341 1.909

CSC/C(=N/O)S(C)(=O)=O, C4H9NO3S2

Harmonic vibrations (cm^-1): 54, 73, 88, 120, 172, 191, 199, 213, 242, 278, 327, 335, 359, 420, 451, 478, 580, 604, 655, 715, 756, 788, 862, 971, 983, 986, 993, 1030, 1140, 1183, 1239, 1274, 1346, 1360, 1385, 1401, 1450, 1455, 1470, 1473, 1491, 1665, 3044, 3058, 3082, 3133, 3148, 3156, 3164, 3187, 3833
Zero-point energy: 88.7 kcal/mol
Entropy at 298.15 K (vibrations below 60 cm^-1 counted as 60): 454.0 J/(mol K)
Rotational constants (GHz): 1.478, 0.785, 0.635

19
C4H9NO3S2
O 1.373 -0.917 2.043
H -0.901 -1.714 -2.522
H -2.237 0.169 1.080
H -0.911 3.390 -0.476
H 2.147 0.513 -0.195
H -1.030 1.743 -1.127
S 1.127 -1.384 0.712
S -0.483 1.816 1.224
H 3.225 -0.916 -0.117
C -1.167 0.136 1.276
H -2.362 2.419 -0.160
H -0.981 -0.239 2.278
C -0.491 -0.720 0.259
O 1.136 -2.784 0.431
N -1.071 -0.903 -0.865
C 2.232 -0.555 -0.379
C -1.282 2.386 -0.285
O -0.304 -1.622 -1.775
H 1.978 -0.819 -1.401